## Electron affinities of radicals (computed, isolated molecules, 298.15 K, from a machine-learned potential, ±3 kJ/mol)

| radical | anion | electron affinity (kJ/mol) |
| --- | --- | --- |
| C=CC1CC1[CH]C#N | C=CC1CC1[CH-]C#N | 148.0 |
| COc1cc(S([NH])(=O)=O)c(Br)s1 | COc1cc(S([NH-])(=O)=O)c(Br)s1 | 343.1 |
| CCc1cccc(C(=O)[N]CS(C)(=O)=O)c1 | CCc1cccc(C(=O)[N-]CS(C)(=O)=O)c1 | 357.5 |
| CCc1cccc(C(=O)N[CH]S(C)(=O)=O)c1 | CCc1cccc(C(=O)N[CH-]S(C)(=O)=O)c1 | 197.8 |
| [CH2]S(=O)(=O)CNC(=O)c1cccc(CC)c1 | [CH2-]S(=O)(=O)CNC(=O)c1cccc(CC)c1 | 248.4 |